# Calculated bonds broken and formed (gas phase, 298.15 K, bond dissociation enthalpies in kJ/mol, from a machine-learned potential, ±2 kJ/mol)

NC(CC=O)CC1CC1 + water, O → NC(CC(=O)O)CC1CC1 + hydrogen, [H][H]: ΔH -28 kJ/mol
  broken: C-H in NC(CC=O)CC1CC1 375, O-H in water, O 496
  formed: C-O in NC(CC(=O)O)CC1CC1 464, H-H in hydrogen, [H][H] 435

CCCSCC=O + hydrogen bromide, Br → O=CCSCBr + ethane, CC: ΔH 25 kJ/mol
  broken: C-C in CCCSCC=O 346, Br-H in hydrogen bromide, Br 365
  formed: C-Br in O=CCSCBr 263, C-H in ethane, CC 423

C#Cc1coc(OC)n1 + hydrogen chloride, Cl → C#Cc1coc(Cl)n1 + methanol, CO: ΔH 52 kJ/mol
  broken: C-O in C#Cc1coc(OC)n1 475, Cl-H in hydrogen chloride, Cl 431
  formed: C-Cl in C#Cc1coc(Cl)n1 416, O-H in methanol, CO 438